**Calculated bonds broken and formed (isolated molecules, 298.15 K, bond dissociation enthalpies in kcal/mol, ±0.6 kcal/mol)**

NCc1cccc(C=CC(F)F)c1 + ClCl → NCl + FC(F)C=Cc1cccc(CCl)c1
Broken: N-C in NCc1cccc(C=CC(F)F)c1 74.2, Cl-Cl in ClCl 57.8
Formed: N-Cl in NCl 61.3, C-Cl in FC(F)C=Cc1cccc(CCl)c1 72.0
ΔH = 132.0 - 133.3 = -1.3 kcal/mol

Nc1ccc(-c2cccc(C=CCCl)c2)cc1 + N → NCCl + C=Cc1cccc(-c2ccc(N)cc2)c1
Broken: C-C in Nc1ccc(-c2cccc(C=CCCl)c2)cc1 100.5, N-H in N 107.2
Formed: C-N in NCCl 89.0, C-H in C=Cc1cccc(-c2ccc(N)cc2)c1 111.9
ΔH = 207.7 - 200.9 = 6.8 kcal/mol

O=C(O)CC=Cc1cccc(-c2ccccc2)c1 + S → O=C(O)CC=CS + c1ccc(-c2ccccc2)cc1
Broken: C-C in O=C(O)CC=Cc1cccc(-c2ccccc2)c1 116.9, S-H in S 90.9
Formed: C-S in O=C(O)CC=CS 87.1, C-H in c1ccc(-c2ccccc2)cc1 112.6
ΔH = 207.8 - 199.7 = 8.1 kcal/mol

O=C(O)CC=Cc1cccc(C(=O)O)c1 + N → NC(=O)c1cccc(C=CCC(=O)O)c1 + O
Broken: C-O in O=C(O)CC=Cc1cccc(C(=O)O)c1 109.6, N-H in N 107.2
Formed: C-N in NC(=O)c1cccc(C=CCC(=O)O)c1 99.9, O-H in O 118.6
ΔH = 216.8 - 218.5 = -1.7 kcal/mol